Calculated proton affinities (isolated molecules, 298.15 K, from a machine-learned potential, ±0.5 kcal/mol):

CC1NC(=O)C1[Si](C)(C)C:

{"ion_formed": "CC1NC(=[OH+])C1[Si](C)(C)C", "atom": "O", "proton_affinity_kcal_per_mol": 215.0}

CCC1C(=O)NC1c1ccc(Cl)cc1:

{"ion_formed": "CCC1C(=[OH+])NC1c1ccc(Cl)cc1", "atom": "O", "proton_affinity_kcal_per_mol": 209.3}

CCC1CC(=O)N1:

{"ion_formed": "CCC1CC(=[OH+])N1", "atom": "O", "proton_affinity_kcal_per_mol": 209.1}